# Calculated isomers (gas phase, 298.15 K)

## C11H7NO (±0.6 kcal/mol)

isomer: relative enthalpy (kcal/mol)
N#Cc1ccc(/C=C/C=C=O)cc1: 0.0
C#Cc1cc2cccc(C=O)c2[nH]1: 0.8
C#Cc1cccc2cc(C=O)[nH]c12: 1.9
C#Cc1cccc(C(=O)CC#N)c1: 14.3
C#CCC(=O)c1cccc(C#N)c1: 15.0
C#CC(=O)Cc1ccc(C#N)cc1: 18.5
C#Cc1cccnc1-c1ccco1: 24.1
C#Cc1ncccc1-c1ccco1: 24.6

## C5H10N2O2 (±0.19 kcal/mol)

CN(C)[C@@H]1N[C@H]1C(=O)O: 0.0
CN(C)[C@@H]1N[C@@H]1C(=O)O: 0.3